## Conformers, computed (isolated molecules, atoms numbered as in the SMILES, hydrogens last, ±0.4 kJ/mol)

### CC(=O)N(C[C@H]1CC[C@H](N)O[C@@H]1C)c1ncon1

conformer: shape, energy above the lowest (kJ/mol)
1: C1-C2-N4-C5 -175°; C2-N4-C5-C6 -104°; N4-C5-C6-C7 56°; C8-C9-N10-H30 -178°; C2-N4-C14-N15 -161°; C5 on C6 equatorial; N10 on C9 equatorial; C13 on C12 equatorial, 0.0
2: C1-C2-N4-C5 -175°; C2-N4-C5-C6 -104°; N4-C5-C6-C7 53°; C8-C9-N10-H30 -49°; C2-N4-C14-N15 -161°; C5 on C6 equatorial; N10 on C9 equatorial; C13 on C12 equatorial, 17.5
3: C1-C2-N4-C5 179°; C2-N4-C5-C6 80°; N4-C5-C6-C7 56°; C8-C9-N10-H30 57°; C2-N4-C14-N15 -5°; C5 on C6 equatorial; N10 on C9 equatorial; C13 on C12 equatorial, 17.8
4: C1-C2-N4-C5 -173°; C2-N4-C5-C6 -96°; N4-C5-C6-C7 -51°; C8-C9-N10-H30 61°; C2-N4-C14-N15 -145°; C5 on C6 equatorial; N10 on C9 equatorial; C13 on C12 equatorial, 18.6
5: C1-C2-N4-C5 -176°; C2-N4-C5-C6 77°; N4-C5-C6-C7 51°; C8-C9-N10-H30 -52°; C2-N4-C14-N15 9°; C5 on C6 equatorial; N10 on C9 equatorial; C13 on C12 equatorial, 20.5

### CC(=O)N(C[C@H]1CC[C@@H](N)O[C@H]1C)c1ncon1

1: C1-C2-N4-C5 -175°; C2-N4-C5-C6 -108°; N4-C5-C6-C7 59°; C8-C9-N10-H30 176°; C2-N4-C14-N15 -160°; C5 on C6 axial; N10 on C9 equatorial; C13 on C12 equatorial, 0.0
2: C1-C2-N4-C5 175°; C2-N4-C5-C6 81°; N4-C5-C6-C7 63°; C8-C9-N10-H30 179°; C2-N4-C14-N15 154°; C5 on C6 axial; N10 on C9 equatorial; C13 on C12 equatorial, 0.5
3: C1-C2-N4-C5 175°; C2-N4-C5-C6 80°; N4-C5-C6-C7 61°; C8-C9-N10-H30 -176°; C2-N4-C14-N15 153°; C5 on C6 axial; N10 on C9 equatorial; C13 on C12 equatorial, 15.8
4: C1-C2-N4-C5 -173°; C2-N4-C5-C6 74°; N4-C5-C6-C7 63°; C8-C9-N10-H30 -74°; C2-N4-C14-N15 11°; C5 on C6 axial; N10 on C9 equatorial; C13 on C12 equatorial, 20.7
5: C1-C2-N4-C5 -176°; C2-N4-C5-C6 -102°; N4-C5-C6-C7 63°; C8-C9-N10-H30 174°; C2-N4-C14-N15 8°; C5 on C6 equatorial; N10 on C9 axial; C13 on C12 axial, 25.8